# Bonds broken and formed, computed (isolated molecules, 298.15 K, bond dissociation enthalpies in kcal/mol, ±0.5 kcal/mol)

NCCCCCC(F)(F)F + methane (C) -> ethylamine (CCN) + CCCCC(F)(F)F: ΔH 2.4 kcal/mol
  broken: C-C in NCCCCCC(F)(F)F 81.7, C-H in methane (C) 104.7
  formed: C-C in ethylamine (CCN) 82.5, C-H in CCCCC(F)(F)F 101.5

NCCCCCC1CC1 + water (O) -> hydroxycyclopropane (OC1CC1) + CCCCCN: ΔH 12.7 kcal/mol
  broken: C-C in NCCCCCC1CC1 98.3, O-H in water (O) 118.6
  formed: C-O in hydroxycyclopropane (OC1CC1) 102.7, C-H in CCCCCN 101.5

NCCCCCP(=O)(O)O + ammonia (N) -> NCCP(=O)(O)O + CCCN: ΔH 10.8 kcal/mol
  broken: C-C in NCCCCCP(=O)(O)O 94.7, N-H in ammonia (N) 107.2
  formed: C-N in NCCP(=O)(O)O 89.7, C-H in CCCN 101.4

NCCCCC[N+](=O)[O-] + hydrogen ([H][H]) -> CCCC[N+](=O)[O-] + methylamine (CN): ΔH -8.2 kcal/mol
  broken: C-C in NCCCCC[N+](=O)[O-] 82.0, H-H in hydrogen ([H][H]) 104.1
  formed: C-H in CCCC[N+](=O)[O-] 101.6, C-H in methylamine (CN) 92.7